Bond lengths and angles (calculated, gas phase, atoms numbered as in the SMILES, hydrogens last):

COC(=O)[C@H]1CN[C@](Cl)(C(F)F)C[C@H](O)N1

| bond | length (Å) |
| --- | --- |
| C1-O2 | 1.435 |
| O2-C3 | 1.336 |
| C3=O4 | 1.205 |
| C3-C5 | 1.517 |
| C5-C6 | 1.538 |
| C6-N7 | 1.454 |
| N7-C8 | 1.401 |
| C8-Cl9 | 1.871 |
| C8-C10 | 1.529 |
| C10-F11 | 1.354 |
| C10-F12 | 1.354 |
| C8-C13 | 1.522 |
| C13-C14 | 1.526 |
| C14-O15 | 1.411 |
| C14-N16 | 1.448 |
| N16-C5 | 1.452 |

| angle | value (degrees) |
| --- | --- |
| C1-O2-C3 | 114.4 |
| O2-C3-O4 | 124.0 |
| O2-C3-C5 | 111.2 |
| O4-C3-C5 | 124.8 |
| C3-C5-C6 | 108.4 |
| C3-C5-N16 | 107.2 |
| C6-C5-N16 | 116.6 |
| C5-C6-N7 | 111.3 |
| C6-N7-C8 | 118.4 |
| N7-C8-Cl9 | 112.3 |
| N7-C8-C10 | 109.3 |
| N7-C8-C13 | 114.9 |
| Cl9-C8-C10 | 102.7 |
| Cl9-C8-C13 | 107.4 |

COC(=O)[C@H]1CN[C@](Cl)(C(F)F)C[C@@H](O)N1

| bond | length (Å) |
| --- | --- |
| C1-O2 | 1.435 |
| O2-C3 | 1.338 |
| C3=O4 | 1.204 |
| C3-C5 | 1.513 |
| C5-C6 | 1.539 |
| C6-N7 | 1.454 |
| N7-C8 | 1.400 |
| C8-Cl9 | 1.871 |
| C8-C10 | 1.528 |
| C10-F11 | 1.354 |
| C10-F12 | 1.355 |
| C8-C13 | 1.526 |
| C13-C14 | 1.530 |
| C14-O15 | 1.410 |
| C14-N16 | 1.448 |
| N16-C5 | 1.447 |

| angle | value (degrees) |
| --- | --- |
| C1-O2-C3 | 114.5 |
| O2-C3-O4 | 124.1 |
| O2-C3-C5 | 111.4 |
| O4-C3-C5 | 124.4 |
| C3-C5-C6 | 107.6 |
| C3-C5-N16 | 107.7 |
| C6-C5-N16 | 115.5 |
| C5-C6-N7 | 110.7 |
| C6-N7-C8 | 118.5 |
| N7-C8-Cl9 | 112.6 |
| N7-C8-C10 | 109.4 |
| N7-C8-C13 | 114.1 |
| Cl9-C8-C10 | 102.8 |
| Cl9-C8-C13 | 106.2 |

COC(=O)[C@H]1CN[C@@](Cl)(C(F)F)C[C@@H](O)N1

| bond | length (Å) |
| --- | --- |
| C1-O2 | 1.434 |
| O2-C3 | 1.337 |
| C3=O4 | 1.203 |
| C3-C5 | 1.520 |
| C5-C6 | 1.530 |
| C6-N7 | 1.457 |
| N7-C8 | 1.408 |
| C8-Cl9 | 1.871 |
| C8-C10 | 1.530 |
| C10-F11 | 1.356 |
| C10-F12 | 1.352 |
| C8-C13 | 1.519 |
| C13-C14 | 1.525 |
| C14-O15 | 1.410 |
| C14-N16 | 1.446 |
| N16-C5 | 1.453 |

| angle | value (degrees) |
| --- | --- |
| C1-O2-C3 | 114.4 |
| O2-C3-O4 | 123.9 |
| O2-C3-C5 | 111.3 |
| O4-C3-C5 | 124.8 |
| C3-C5-C6 | 109.5 |
| C3-C5-N16 | 108.1 |
| C6-C5-N16 | 115.8 |
| C5-C6-N7 | 112.5 |
| C6-N7-C8 | 117.7 |
| N7-C8-Cl9 | 112.1 |
| N7-C8-C10 | 109.4 |
| N7-C8-C13 | 115.2 |
| Cl9-C8-C10 | 102.9 |
| Cl9-C8-C13 | 106.8 |